Calculated enthalpies of isomers (gas phase, 298.15 K):

C16H15N7O (±1 kcal/mol)

| isomer | enthalpy above the lowest of these (kcal/mol) |
| --- | --- |
| O/N=C/c1cc2ncnnc2cc1CNc1ccc2c(n1)NCC2 | 43.8 |
| N[C@@H](NC(=O)c1ccccn1)c1ccncc1Nc1cccnn1 | 1.3 |
| O=C(Nc1cccnn1)c1ncnc2c3c(cnc12)NCCCC3 | 0.0 |

C5H9NO4S (±0.2 kcal/mol)

| isomer | enthalpy above the lowest of these (kcal/mol) |
| --- | --- |
| COC(=O)[C@@H](C[S@](C)=O)N=O | 0.4 |
| COC(=O)[C@@H](C[S@@](C)=O)N=O | 0.0 |

C10H9F3N2O3 (±0.8 kcal/mol)

| isomer | enthalpy above the lowest of these (kcal/mol) |
| --- | --- |
| N=C(CC(F)(F)F)OCc1ccc([N+](=O)[O-])cc1 | 32.7 |
| O=CN(Cc1ccc([N+](=O)[O-])cc1)CC(F)(F)F | 25.1 |
| O=C(C[N+](=O)[O-])NCc1ccc(C(F)(F)F)cc1 | 18.8 |
| Nc1ccc(/C=N/OC(=O)COC(F)(F)F)cc1 | 0.0 |

C6H8O (±0.17 kcal/mol)

| isomer | enthalpy above the lowest of these (kcal/mol) |
| --- | --- |
| C#C/C=C/[C@@H](C)O | 0.1 |
| C#C/C=C\[C@@H](C)O | 0.0 |

C12H12OS (±0.6 kcal/mol)

| isomer | enthalpy above the lowest of these (kcal/mol) |
| --- | --- |
| c1csc([C@H]2C=C[C@@H]([C@@H]3CO3)C=C2)c1 | 49.2 |
| c1ccc(OCCc2cccs2)cc1 | 8.7 |
| COc1ccc2ccc(SC)cc2c1 | 0.0 |

C5H12N2O2S (±0.5 kcal/mol)

| isomer | enthalpy above the lowest of these (kcal/mol) |
| --- | --- |
| NCNS(=O)(=O)CC1CC1 | 31.6 |
| C=CCNS(=O)(=O)CCN | 29.6 |
| CN[C@@H]1CC[C@H]1S(N)(=O)=O | 28.9 |
| CN(C)C(=N)CS(C)(=O)=O | 22.8 |
| COCNC(=O)[C@@H](N)SC | 10.4 |
| CCNC(=O)[C@@H](N)[S@@](C)=O | 8.8 |
| NS(=O)(=O)[C@@H]1CCCCN1 | 7.0 |
| CSCOC(=O)NCCN | 0.0 |